# Bond lengths and angles (calculated, gas phase, atoms numbered as in the SMILES, hydrogens last)

## CP(C)[C@H]1C[C@H]2CCCC[C@H]2C1

{"bond": "C1-P2", "length_angstrom": 1.838}
{"bond": "P2-C3", "length_angstrom": 1.838}
{"bond": "P2-C4", "length_angstrom": 1.841}
{"bond": "C4-C5", "length_angstrom": 1.555}
{"bond": "C5-C6", "length_angstrom": 1.534}
{"bond": "C6-C7", "length_angstrom": 1.529}
{"bond": "C7-C8", "length_angstrom": 1.524}
{"bond": "C8-C9", "length_angstrom": 1.525}
{"bond": "C9-C10", "length_angstrom": 1.526}
{"bond": "C10-C11", "length_angstrom": 1.526}
{"bond": "C11-C12", "length_angstrom": 1.531}
{"bond": "C12-C4", "length_angstrom": 1.543}
{"bond": "C11-C6", "length_angstrom": 1.535}
{"bond": "C1-H13", "length_angstrom": 1.089}
{"bond": "C1-H14", "length_angstrom": 1.092}
{"bond": "C1-H15", "length_angstrom": 1.090}
{"bond": "C3-H16", "length_angstrom": 1.092}
{"bond": "C3-H17", "length_angstrom": 1.090}
{"bond": "C3-H18", "length_angstrom": 1.089}
{"bond": "C4-H19", "length_angstrom": 1.094}
{"bond": "C5-H20", "length_angstrom": 1.090}
{"bond": "C5-H21", "length_angstrom": 1.093}
{"bond": "C6-H22", "length_angstrom": 1.093}
{"bond": "C7-H23", "length_angstrom": 1.094}
{"bond": "C7-H24", "length_angstrom": 1.092}
{"bond": "C8-H25", "length_angstrom": 1.095}
{"bond": "C8-H26", "length_angstrom": 1.091}
{"bond": "C9-H27", "length_angstrom": 1.093}
{"bond": "C9-H28", "length_angstrom": 1.091}
{"bond": "C10-H29", "length_angstrom": 1.094}
{"bond": "C10-H30", "length_angstrom": 1.093}
{"bond": "C11-H31", "length_angstrom": 1.095}
{"bond": "C12-H32", "length_angstrom": 1.090}
{"bond": "C12-H33", "length_angstrom": 1.094}

{"angle": "C1-P2-C3", "value_degrees": 98.8}
{"angle": "C1-P2-C4", "value_degrees": 99.4}
{"angle": "C3-P2-C4", "value_degrees": 99.5}
{"angle": "P2-C4-C5", "value_degrees": 112.3}
{"angle": "P2-C4-C12", "value_degrees": 111.9}
{"angle": "C5-C4-C12", "value_degrees": 105.7}
{"angle": "C4-C5-C6", "value_degrees": 106.0}
{"angle": "C5-C6-C7", "value_degrees": 111.8}
{"angle": "C5-C6-C11", "value_degrees": 103.2}
{"angle": "C7-C6-C11", "value_degrees": 111.6}
{"angle": "C6-C7-C8", "value_degrees": 111.7}
{"angle": "C7-C8-C9", "value_degrees": 110.6}
{"angle": "C8-C9-C10", "value_degrees": 110.7}
{"angle": "C9-C10-C11", "value_degrees": 112.8}

## CP(C)[C@@H]1C[C@@H]2CCCCC[C@@H]2S[C@@]2(C(N)=O)CCC[C@@H]12

{"bond": "C1-P2", "length_angstrom": 1.837}
{"bond": "P2-C3", "length_angstrom": 1.838}
{"bond": "P2-C4", "length_angstrom": 1.865}
{"bond": "C4-C5", "length_angstrom": 1.537}
{"bond": "C5-C6", "length_angstrom": 1.531}
{"bond": "C6-C7", "length_angstrom": 1.536}
{"bond": "C7-C8", "length_angstrom": 1.529}
{"bond": "C8-C9", "length_angstrom": 1.527}
{"bond": "C9-C10", "length_angstrom": 1.524}
{"bond": "C10-C11", "length_angstrom": 1.530}
{"bond": "C11-C12", "length_angstrom": 1.536}
{"bond": "C12-S13", "length_angstrom": 1.828}
{"bond": "S13-C14", "length_angstrom": 1.828}
{"bond": "C14-C15", "length_angstrom": 1.538}
{"bond": "C15-N16", "length_angstrom": 1.364}
{"bond": "C15=O17", "length_angstrom": 1.217}
{"bond": "C14-C18", "length_angstrom": 1.559}
{"bond": "C18-C19", "length_angstrom": 1.522}
{"bond": "C19-C20", "length_angstrom": 1.520}
{"bond": "C20-C21", "length_angstrom": 1.534}
{"bond": "C21-C4", "length_angstrom": 1.529}
{"bond": "C12-C6", "length_angstrom": 1.533}
{"bond": "C21-C14", "length_angstrom": 1.565}
{"bond": "C1-H22", "length_angstrom": 1.090}
{"bond": "C1-H23", "length_angstrom": 1.091}
{"bond": "C1-H24", "length_angstrom": 1.090}
{"bond": "C3-H25", "length_angstrom": 1.090}
{"bond": "C3-H26", "length_angstrom": 1.090}
{"bond": "C3-H27", "length_angstrom": 1.090}
{"bond": "C4-H28", "length_angstrom": 1.096}
{"bond": "C5-H29", "length_angstrom": 1.094}
{"bond": "C5-H30", "length_angstrom": 1.091}
{"bond": "C6-H31", "length_angstrom": 1.095}
{"bond": "C7-H32", "length_angstrom": 1.092}
{"bond": "C7-H33", "length_angstrom": 1.095}
{"bond": "C8-H34", "length_angstrom": 1.094}
{"bond": "C8-H35", "length_angstrom": 1.091}
{"bond": "C9-H36", "length_angstrom": 1.092}
{"bond": "C9-H37", "length_angstrom": 1.094}
{"bond": "C10-H38", "length_angstrom": 1.095}
{"bond": "C10-H39", "length_angstrom": 1.092}
{"bond": "C11-H40", "length_angstrom": 1.088}
{"bond": "C11-H41", "length_angstrom": 1.093}
{"bond": "C12-H42", "length_angstrom": 1.095}
{"bond": "N16-H43", "length_angstrom": 1.005}
{"bond": "N16-H44", "length_angstrom": 1.005}
{"bond": "C18-H45", "length_angstrom": 1.093}
{"bond": "C18-H46", "length_angstrom": 1.087}
{"bond": "C19-H47", "length_angstrom": 1.092}
{"bond": "C19-H48", "length_angstrom": 1.089}
{"bond": "C20-H49", "length_angstrom": 1.088}
{"bond": "C20-H50", "length_angstrom": 1.094}
{"bond": "C21-H51", "length_angstrom": 1.093}

{"angle": "C1-P2-C3", "value_degrees": 99.9}
{"angle": "C1-P2-C4", "value_degrees": 100.6}
{"angle": "C3-P2-C4", "value_degrees": 101.5}
{"angle": "P2-C4-C5", "value_degrees": 114.8}
{"angle": "P2-C4-C21", "value_degrees": 109.3}
{"angle": "C5-C4-C21", "value_degrees": 112.3}
{"angle": "C4-C5-C6", "value_degrees": 115.0}
{"angle": "C5-C6-C7", "value_degrees": 108.1}
{"angle": "C5-C6-C12", "value_degrees": 114.0}
{"angle": "C7-C6-C12", "value_degrees": 112.4}
{"angle": "C6-C7-C8", "value_degrees": 117.2}
{"angle": "C7-C8-C9", "value_degrees": 112.7}
{"angle": "C8-C9-C10", "value_degrees": 115.5}
{"angle": "C9-C10-C11", "value_degrees": 116.2}

## CP(C)[C@@H]1C[C@H]2CCCCC[C@@H]2S[C@]2(C(N)=O)CCC[C@@H]12

{"bond": "C1-P2", "length_angstrom": 1.842}
{"bond": "P2-C3", "length_angstrom": 1.840}
{"bond": "P2-C4", "length_angstrom": 1.866}
{"bond": "C4-C5", "length_angstrom": 1.535}
{"bond": "C5-C6", "length_angstrom": 1.543}
{"bond": "C6-C7", "length_angstrom": 1.534}
{"bond": "C7-C8", "length_angstrom": 1.532}
{"bond": "C8-C9", "length_angstrom": 1.528}
{"bond": "C9-C10", "length_angstrom": 1.525}
{"bond": "C10-C11", "length_angstrom": 1.530}
{"bond": "C11-C12", "length_angstrom": 1.534}
{"bond": "C12-S13", "length_angstrom": 1.822}
{"bond": "S13-C14", "length_angstrom": 1.818}
{"bond": "C14-C15", "length_angstrom": 1.530}
{"bond": "C15-N16", "length_angstrom": 1.354}
{"bond": "C15=O17", "length_angstrom": 1.220}
{"bond": "C14-C18", "length_angstrom": 1.547}
{"bond": "C18-C19", "length_angstrom": 1.526}
{"bond": "C19-C20", "length_angstrom": 1.539}
{"bond": "C20-C21", "length_angstrom": 1.551}
{"bond": "C21-C4", "length_angstrom": 1.540}
{"bond": "C12-C6", "length_angstrom": 1.534}
{"bond": "C21-C14", "length_angstrom": 1.554}
{"bond": "C1-H22", "length_angstrom": 1.090}
{"bond": "C1-H23", "length_angstrom": 1.092}
{"bond": "C1-H24", "length_angstrom": 1.088}
{"bond": "C3-H25", "length_angstrom": 1.087}
{"bond": "C3-H26", "length_angstrom": 1.091}
{"bond": "C3-H27", "length_angstrom": 1.090}
{"bond": "C4-H28", "length_angstrom": 1.094}
{"bond": "C5-H29", "length_angstrom": 1.092}
{"bond": "C5-H30", "length_angstrom": 1.091}
{"bond": "C6-H31", "length_angstrom": 1.093}
{"bond": "C7-H32", "length_angstrom": 1.092}
{"bond": "C7-H33", "length_angstrom": 1.093}
{"bond": "C8-H34", "length_angstrom": 1.095}
{"bond": "C8-H35", "length_angstrom": 1.091}
{"bond": "C9-H36", "length_angstrom": 1.092}
{"bond": "C9-H37", "length_angstrom": 1.094}
{"bond": "C10-H38", "length_angstrom": 1.092}
{"bond": "C10-H39", "length_angstrom": 1.094}
{"bond": "C11-H40", "length_angstrom": 1.092}
{"bond": "C11-H41", "length_angstrom": 1.093}
{"bond": "C12-H42", "length_angstrom": 1.094}
{"bond": "N16-H43", "length_angstrom": 1.003}
{"bond": "N16-H44", "length_angstrom": 1.004}
{"bond": "C18-H45", "length_angstrom": 1.092}
{"bond": "C18-H46", "length_angstrom": 1.090}
{"bond": "C19-H47", "length_angstrom": 1.089}
{"bond": "C19-H48", "length_angstrom": 1.088}
{"bond": "C20-H49", "length_angstrom": 1.088}
{"bond": "C20-H50", "length_angstrom": 1.089}
{"bond": "C21-H51", "length_angstrom": 1.095}

{"angle": "C1-P2-C3", "value_degrees": 96.7}
{"angle": "C1-P2-C4", "value_degrees": 99.8}
{"angle": "C3-P2-C4", "value_degrees": 102.3}
{"angle": "P2-C4-C5", "value_degrees": 108.4}
{"angle": "P2-C4-C21", "value_degrees": 110.7}
{"angle": "C5-C4-C21", "value_degrees": 113.3}
{"angle": "C4-C5-C6", "value_degrees": 115.0}
{"angle": "C5-C6-C7", "value_degrees": 111.5}
{"angle": "C5-C6-C12", "value_degrees": 109.7}
{"angle": "C7-C6-C12", "value_degrees": 113.0}
{"angle": "C6-C7-C8", "value_degrees": 115.7}
{"angle": "C7-C8-C9", "value_degrees": 112.4}
{"angle": "C8-C9-C10", "value_degrees": 115.8}
{"angle": "C9-C10-C11", "value_degrees": 116.1}